**Electron affinities of radicals, calculated (isolated molecules, 298.15 K, ±0.5 kcal/mol)**

{"radical": "[CH2]C(=O)Oc1cccnc1Br", "anion": "[CH2-]C(=O)Oc1cccnc1Br", "electron_affinity_kcal_per_mol": 58.4}